**Bond lengths and angles of CC(=O)C/C(=N/O)OC(F)(F)F, calculated (gas phase, atoms numbered as in the SMILES, hydrogens last)**

bond    length (Å)
C1-C2   1.503
C2=O3   1.206
C2-C4   1.525
C4-C5   1.489
C5=N6   1.270
N6-O7   1.389
C5-O8   1.379
O8-C9   1.347
C9-F10  1.337
C9-F11  1.314
C9-F12  1.334

angle       value (degrees)
C1-C2-O3    123.2
C1-C2-C4    115.5
O3-C2-C4    121.3
C2-C4-C5    112.6
C4-C5-N6    119.2
C4-C5-O8    121.0
N6-C5-O8    119.6
C5-N6-O7    112.5
C5-O8-C9    119.2
O8-C9-F10   112.8
O8-C9-F11   107.9
O8-C9-F12   112.1
F10-C9-F11  108.2
F10-C9-F12  106.9